Calculated conformers (gas phase, atoms numbered as in the SMILES, hydrogens last, ±0.4 kJ/mol):

CS[C@@H]1C[C@H](C(=O)Nc2ccccc2)[C@](C)(Br)CCCS1

{"conformer": "1", "shape": "C1-S2-C3-C4 -171°; C4-C5-C6-O7 105°; C5-C6-N8-C9 179°; C6-N8-C9-C10 171°", "energy_above_the_lowest_kj_per_mol": 0.00}
{"conformer": "2", "shape": "C1-S2-C3-C4 -170°; C4-C5-C6-O7 93°; C5-C6-N8-C9 177°; C6-N8-C9-C10 -3°", "energy_above_the_lowest_kj_per_mol": 0.18}
{"conformer": "3", "shape": "C1-S2-C3-C4 -170°; C4-C5-C6-O7 -40°; C5-C6-N8-C9 178°; C6-N8-C9-C10 176°", "energy_above_the_lowest_kj_per_mol": 5.54}
{"conformer": "4", "shape": "C1-S2-C3-C4 -57°; C4-C5-C6-O7 118°; C5-C6-N8-C9 -179°; C6-N8-C9-C10 175°", "energy_above_the_lowest_kj_per_mol": 6.99}

OCC/C=C/OCc1ccccc1

{"conformer": "1", "shape": "H14-O1-C2-C3 56°; O1-C2-C3-C4 -61°; C2-C3-C4-C5 110°; C4-C5-O6-C7 5°; C5-O6-C7-C8 68°", "energy_above_the_lowest_kj_per_mol": 0.00}
{"conformer": "2", "shape": "H14-O1-C2-C3 -55°; O1-C2-C3-C4 63°; C2-C3-C4-C5 -104°; C4-C5-O6-C7 -141°; C5-O6-C7-C8 67°", "energy_above_the_lowest_kj_per_mol": 4.90}
{"conformer": "3", "shape": "H14-O1-C2-C3 -54°; O1-C2-C3-C4 64°; C2-C3-C4-C5 -104°; C4-C5-O6-C7 -147°; C5-O6-C7-C8 61°", "energy_above_the_lowest_kj_per_mol": 5.77}
{"conformer": "4", "shape": "H14-O1-C2-C3 65°; O1-C2-C3-C4 174°; C2-C3-C4-C5 115°; C4-C5-O6-C7 0°; C5-O6-C7-C8 72°", "energy_above_the_lowest_kj_per_mol": 9.46}
{"conformer": "5", "shape": "H14-O1-C2-C3 -70°; O1-C2-C3-C4 60°; C2-C3-C4-C5 110°; C4-C5-O6-C7 2°; C5-O6-C7-C8 178°", "energy_above_the_lowest_kj_per_mol": 10.49}

OCC/C=C\OCc1ccccc1

{"conformer": "1", "shape": "H14-O1-C2-C3 -68°; O1-C2-C3-C4 76°; C2-C3-C4-C5 -18°; C4-C5-O6-C7 144°; C5-O6-C7-C8 -75°", "energy_above_the_lowest_kj_per_mol": 0.00}
{"conformer": "2", "shape": "H14-O1-C2-C3 -69°; O1-C2-C3-C4 75°; C2-C3-C4-C5 -16°; C4-C5-O6-C7 153°; C5-O6-C7-C8 -71°", "energy_above_the_lowest_kj_per_mol": 0.32}
{"conformer": "3", "shape": "H14-O1-C2-C3 -25°; O1-C2-C3-C4 72°; C2-C3-C4-C5 -82°; C4-C5-O6-C7 -173°; C5-O6-C7-C8 65°", "energy_above_the_lowest_kj_per_mol": 0.77}
{"conformer": "4", "shape": "H14-O1-C2-C3 -73°; O1-C2-C3-C4 67°; C2-C3-C4-C5 -2°; C4-C5-O6-C7 -170°; C5-O6-C7-C8 70°", "energy_above_the_lowest_kj_per_mol": 1.41}
{"conformer": "5", "shape": "H14-O1-C2-C3 75°; O1-C2-C3-C4 -71°; C2-C3-C4-C5 6°; C4-C5-O6-C7 -163°; C5-O6-C7-C8 180°", "energy_above_the_lowest_kj_per_mol": 3.13}

CCO[C@@]1(C)CS[C@@H](Cl)[C@@H](Cl)C1

{"conformer": "1", "shape": "C1-C2-O3-C4 -72°; C2-O3-C4-C5 -35°; O3 on C4 equatorial; C5 on C4 axial; Cl9 on C8 axial; Cl11 on C10 equatorial", "energy_above_the_lowest_kj_per_mol": 0.00}
{"conformer": "2", "shape": "C1-C2-O3-C4 71°; C2-O3-C4-C5 152°; O3 on C4 equatorial; C5 on C4 axial; Cl9 on C8 axial; Cl11 on C10 equatorial", "energy_above_the_lowest_kj_per_mol": 0.40}
{"conformer": "3", "shape": "C1-C2-O3-C4 177°; C2-O3-C4-C5 -70°", "energy_above_the_lowest_kj_per_mol": 13.71}
{"conformer": "4", "shape": "C1-C2-O3-C4 -169°; C2-O3-C4-C5 -171°", "energy_above_the_lowest_kj_per_mol": 19.79}
{"conformer": "5", "shape": "C1-C2-O3-C4 177°; C2-O3-C4-C5 67°", "energy_above_the_lowest_kj_per_mol": 20.86}